# Computed bonds broken and formed (gas phase, 298.15 K, bond dissociation enthalpies in kcal/mol, from a machine-learned potential, ±0.5 kcal/mol)

CCc1cccc(NC)c1 + O (water) -> CNc1cccc(C(C)O)c1 + [H][H] (hydrogen); broken C-H in CCc1cccc(NC)c1 87.2, O-H in O (water) 118.6; formed C-O in CNc1cccc(C(C)O)c1 83.8, H-H in [H][H] (hydrogen) 104.1; ΔH 205.8 - 187.9 = 17.9 kcal/mol